# Proton affinities, calculated (isolated molecules, 298.15 K, machine-learned potential, ±0.03 eV)

## CC(=O)CC(C)C(C)C

| ion formed | atom | proton affinity (eV) |
| --- | --- | --- |
| CC(=[OH+])CC(C)C(C)C | O | 8.702 |

## O=C(c1c(F)cnc(Br)c1C(F)F)C(COB(O)O)C(O)C(F)F

| ion formed | atom | proton affinity (eV) |
| --- | --- | --- |
| O=C(c1c(F)c[nH+]c(Br)c1C(F)F)C(COB(O)O)C(O)C(F)F | N | 9.094 |
| O=C(c1c(F)cnc(Br)c1C(F)F)C(COB(O)O)C([OH2+])C(F)F | O | 8.489 |
| O=C(c1c(F)cnc(Br)c1C(F)F)C(C[OH+]B(O)O)C(O)C(F)F | O | 8.318 |
| OB(O)OCC(C(=[OH+])c1c(F)cnc(Br)c1C(F)F)C(O)C(F)F | O | 8.251 |
| O=C(c1c(F)cnc(Br)c1C(F)F)C(COB(O)[OH2+])C(O)C(F)F | O | 7.923 |